## Bond dissociation enthalpy by substituent, calculated (gas phase, 298.15 K, ±0.5 kcal/mol)

substituent: molecule, product, bond dissociation enthalpy (kcal/mol)
4-nitrophenyl: O=[N+]([O-])c1ccc([SiH2]OC[SiH3])cc1, O=[N+]([O-])c1ccc([SiH]OC[SiH3])cc1 + [H], 92.6
H: [SiH3]CO[SiH3], [SiH2]OC[SiH3] + [H], 92.7
isopropenyl: C=C(C)[SiH2]OC[SiH3], C=C(C)[SiH]OC[SiH3] + [H], 93.0
4-chlorophenyl: [SiH3]CO[SiH2]c1ccc(Cl)cc1, [SiH3]CO[SiH]c1ccc(Cl)cc1 + [H], 93.5
allyl: C=CC[SiH2]OC[SiH3], C=CC[SiH]OC[SiH3] + [H], 93.7

ethynyl: C#CCNC(=O)CCC, C#C[CH2] + CCCC([NH])=O, 82.6
formyl: CCCC(=O)NCC=O, CCCC([NH])=O + [CH2]C=O, 89.8
amino: CCCC(=O)NCN, CCCC([NH])=O + [CH2]N, 92.3
ethyl: CCCNC(=O)CCC, [CH2]CC + CCCC([NH])=O, 96.2
hydroxy: CCCC(=O)NCO, CCCC([NH])=O + [CH2]O, 98.1

cyclopropyl: Sc1cscc1C1CC1, Sc1[c]scc1C1CC1 + [H], 118.4
isopropyl: CC(C)c1cscc1S, CC(C)c1cs[c]c1S + [H], 118.4
benzyl: Sc1cscc1Cc1ccccc1, Sc1[c]scc1Cc1ccccc1 + [H], 118.5
fluoro: Fc1cscc1S, Fc1cs[c]c1S + [H], 118.8
methylsulfonyl: CS(=O)(=O)c1cscc1S, CS(=O)(=O)c1cs[c]c1S + [H], 118.9